**Computed electron affinities of radicals (gas phase, 298.15 K, machine-learned potential, ±0.02 eV)**

| radical | anion | electron affinity (eV) |
| --- | --- | --- |
| [CH2]S(=O)(=O)CC(=O)CS | [CH2-]S(=O)(=O)CC(=O)CS | 2.709 |
| CS(=O)(=O)[CH]C(=O)CS | CS(=O)(=O)[CH-]C(=O)CS | 3.478 |
| CS(=O)(=O)CC(=O)[CH]S | CS(=O)(=O)CC(=O)[CH-]S | 2.408 |
| CS(=O)(=O)CC(=O)C[S] | CS(=O)(=O)CC(=O)C[S-] | 2.937 |
| [NH]C(=O)CC(=O)CCl | [NH-]C(=O)CC(=O)CCl | 3.441 |
| NC(=O)[CH]C(=O)CCl | NC(=O)[CH-]C(=O)CCl | 3.121 |
| NC(=O)CC(=O)[CH]Cl | NC(=O)CC(=O)[CH-]Cl | 2.697 |